## Conformers, calculated (isolated molecules, atoms numbered as in the SMILES, hydrogens last, ±0.1 kcal/mol)

### CCO[C@H]1CCCC[C@@H]1/C=N/c1cncnn1

| conformer | shape | ΔE (kcal/mol) |
| --- | --- | --- |
| 1 | C1-C2-O3-C4 176°; C2-O3-C4-C5 82°; C8-C9-C10-N11 -1°; C10-N11-C12-C13 -143°; O3 on C4 equatorial; C10 on C9 equatorial | 0.00 |
| 2 | C1-C2-O3-C4 172°; C2-O3-C4-C5 76°; C8-C9-C10-N11 101°; C10-N11-C12-C13 148°; O3 on C4 equatorial; C10 on C9 equatorial | 0.41 |
| 3 | C1-C2-O3-C4 -76°; C2-O3-C4-C5 127°; C8-C9-C10-N11 -10°; C10-N11-C12-C13 -144°; O3 on C4 equatorial; C10 on C9 equatorial | 0.85 |
| 4 | C1-C2-O3-C4 85°; C2-O3-C4-C5 90°; C8-C9-C10-N11 -30°; C10-N11-C12-C13 143°; O3 on C4 equatorial; C10 on C9 equatorial | 1.17 |
| 5 | C1-C2-O3-C4 -70°; C2-O3-C4-C5 110°; C8-C9-C10-N11 104°; C10-N11-C12-C13 -146°; O3 on C4 equatorial; C10 on C9 equatorial | 1.98 |

### CCO[C@H]1CCCC[C@@H]1/C=N\c1cncnn1

| conformer | shape | ΔE (kcal/mol) |
| --- | --- | --- |
| 1 | C1-C2-O3-C4 174°; C2-O3-C4-C5 69°; C8-C9-C10-N11 -98°; C10-N11-C12-C13 -120°; O3 on C4 equatorial; C10 on C9 equatorial | 0.00 |
| 2 | C1-C2-O3-C4 -178°; C2-O3-C4-C5 156°; C8-C9-C10-N11 137°; C10-N11-C12-C13 -129°; O3 on C4 axial; C10 on C9 axial | 0.40 |
| 3 | C1-C2-O3-C4 -175°; C2-O3-C4-C5 160°; C8-C9-C10-N11 168°; C10-N11-C12-C13 127°; O3 on C4 axial; C10 on C9 axial | 0.92 |
| 4 | C1-C2-O3-C4 83°; C2-O3-C4-C5 91°; C8-C9-C10-N11 138°; C10-N11-C12-C13 -126°; O3 on C4 axial; C10 on C9 axial | 1.35 |
| 5 | C1-C2-O3-C4 131°; C2-O3-C4-C5 161°; C8-C9-C10-N11 109°; C10-N11-C12-C13 129°; O3 on C4 axial; C10 on C9 axial | 3.38 |

### CCO[C@H]1CCCC[C@H]1CO

| conformer | shape | ΔE (kcal/mol) |
| --- | --- | --- |
| 1 | C1-C2-O3-C4 172°; C2-O3-C4-C5 72°; C8-C9-C10-O11 53°; C9-C10-O11-H29 45°; O3 on C4 axial; C10 on C9 equatorial; hydrogen bond O11-H···O3 1.96 Å | 0.00 |
| 2 | C1-C2-O3-C4 86°; C2-O3-C4-C5 85°; C8-C9-C10-O11 54°; C9-C10-O11-H29 43°; O3 on C4 axial; C10 on C9 equatorial; hydrogen bond O11-H···O3 1.96 Å | 1.09 |
| 3 | C1-C2-O3-C4 169°; C2-O3-C4-C5 66°; C8-C9-C10-O11 172°; C9-C10-O11-H29 -76°; O3 on C4 axial; C10 on C9 equatorial | 1.40 |
| 4 | C1-C2-O3-C4 178°; C2-O3-C4-C5 78°; C8-C9-C10-O11 -163°; C9-C10-O11-H29 -48°; O3 on C4 equatorial; C10 on C9 axial; hydrogen bond O11-H···O3 1.95 Å | 1.41 |
| 5 | C1-C2-O3-C4 179°; C2-O3-C4-C5 82°; C8-C9-C10-O11 -176°; C9-C10-O11-H29 -176°; O3 on C4 axial; C10 on C9 equatorial | 1.57 |

### CCO[C@H]1CCCC[C@@H]1CO

| conformer | shape | ΔE (kcal/mol) |
| --- | --- | --- |
| 1 | C1-C2-O3-C4 174°; C2-O3-C4-C5 75°; C8-C9-C10-O11 165°; C9-C10-O11-H29 44°; O3 on C4 equatorial; C10 on C9 equatorial; hydrogen bond O11-H···O3 1.94 Å | 0.00 |
| 2 | C1-C2-O3-C4 84°; C2-O3-C4-C5 86°; C8-C9-C10-O11 164°; C9-C10-O11-H29 43°; O3 on C4 equatorial; C10 on C9 equatorial; hydrogen bond O11-H···O3 1.95 Å | 0.91 |
| 3 | C1-C2-O3-C4 85°; C2-O3-C4-C5 88°; C8-C9-C10-O11 -61°; C9-C10-O11-H29 -176°; O3 on C4 equatorial; C10 on C9 equatorial | 2.77 |
| 4 | C1-C2-O3-C4 177°; C2-O3-C4-C5 78°; C8-C9-C10-O11 61°; C9-C10-O11-H29 -67°; O3 on C4 equatorial; C10 on C9 equatorial | 2.93 |
| 5 | C1-C2-O3-C4 112°; C2-O3-C4-C5 -57°; C8-C9-C10-O11 172°; C9-C10-O11-H29 52°; O3 on C4 equatorial; C10 on C9 equatorial; hydrogen bond O11-H···O3 1.97 Å | 3.41 |

### CCO[C@H]1CCCC[C@@H]1O

| conformer | shape | ΔE (kcal/mol) |
| --- | --- | --- |
| 1 | C1-C2-O3-C4 177°; C2-O3-C4-C5 78°; C8-C9-O10-H26 -170°; O3 on C4 equatorial; O10 on C9 equatorial; hydrogen bond O10-H···O3 2.25 Å | 0.00 |
| 2 | C1-C2-O3-C4 85°; C2-O3-C4-C5 86°; C8-C9-O10-H26 -171°; O3 on C4 equatorial; O10 on C9 equatorial; hydrogen bond O10-H···O3 2.28 Å | 0.96 |
| 3 | C1-C2-O3-C4 -69°; C2-O3-C4-C5 107°; C8-C9-O10-H26 -175°; O3 on C4 equatorial; O10 on C9 equatorial | 1.62 |
| 4 | C1-C2-O3-C4 -171°; C2-O3-C4-C5 -51°; C8-C9-O10-H26 -157°; O3 on C4 equatorial; O10 on C9 equatorial; hydrogen bond O10-H···O3 2.22 Å | 2.26 |
| 5 | C1-C2-O3-C4 180°; C2-O3-C4-C5 80°; C8-C9-O10-H26 58°; O3 on C4 axial; O10 on C9 axial | 3.12 |

### CCO[C@H]1CCCC[C@@H]1OC

| conformer | shape | ΔE (kcal/mol) |
| --- | --- | --- |
| 1 | C1-C2-O3-C4 180°; C2-O3-C4-C5 155°; C8-C9-O10-C11 74°; O3 on C4 axial; O10 on C9 axial | 0.00 |
| 2 | C1-C2-O3-C4 -178°; C2-O3-C4-C5 155°; C8-C9-O10-C11 157°; O3 on C4 axial; O10 on C9 axial | 0.57 |
| 3 | C1-C2-O3-C4 -79°; C2-O3-C4-C5 132°; C8-C9-O10-C11 139°; O3 on C4 equatorial; O10 on C9 equatorial | 0.64 |
| 4 | C1-C2-O3-C4 81°; C2-O3-C4-C5 105°; C8-C9-O10-C11 87°; O3 on C4 equatorial; O10 on C9 equatorial | 1.12 |
| 5 | C1-C2-O3-C4 179°; C2-O3-C4-C5 80°; C8-C9-O10-C11 -79°; O3 on C4 equatorial; O10 on C9 equatorial | 2.19 |